**Reaction thermochemistry (computed, gas phase, 298.15 K, ±0.5 to 1 kcal/mol)**

| reaction | type | heat of reaction (kcal/mol) | Gibbs energy of reaction (kcal/mol) | log10 K |
| --- | --- | --- | --- | --- |
| CC(N)(C#N)OC(F)(F)F + O -> CC(N)(OC(F)(F)F)C(N)=O | addition of water to the C≡N bond | -24.4 | -12.7 | 9.3 |
| CS(=O)CC(Br)C(=O)O -> CS(=O)CCBr + O=C=O | loss of carbon dioxide | -9.2 | -20.1 | 14.8 |
| CCSSCC=O + [H][H] -> CCS + O=CCS | cleavage of the disulfide with hydrogen | -4.7 | -8.1 | 5.9 |
| FC1CCN(C2CC2)CC1 + [H][H] -> CC(C)N1CCC(F)CC1 | opening of the three-membered ring with hydrogen | -35.0 | -27.1 | 19.9 |
| CP(C)CC(O)(O)c1ccc(C(F)(F)F)cc1 + O[N+](=O)[O-] -> CP(C)CC(O)(O)c1ccc(C(F)(F)F)c([N+](=O)[O-])c1 + O | nitration of the aromatic ring with nitric acid | -22.4 | -20.5 | 15.0 |
| CSCC(=O)Nc1cccc(C(C)(C)C)c1 + C -> CC(C)C + CSCC(=O)Nc1cccc(C)c1 | exchange of groups with methane | 3.2 | 0.0 | -0.0 |
| O=Cc1ccc(-c2ccccc2)[nH]1 + CN -> CN=Cc1ccc(-c2ccccc2)[nH]1 + O | imine formation with methylamine | -4.7 | -3.4 | 2.5 |
| C=CCSCC(=O)O + C=CC=C -> O=C(O)CSCC1CC=CCC1 | Diels-Alder reaction with 1,3-butadiene | -38.5 | -23.6 | 17.3 |